**Computed reaction thermochemistry (isolated molecules, 298.15 K, from a machine-learned potential, ±2 kJ/mol)**

reaction: ΔH (kJ/mol); ΔG (kJ/mol)
- COC(=O)PC + water (O) ⇌ methanol (CO) + CPC(=O)O: 21.3; 16.8
- COC(=O)PC + chlorine (ClCl) ⇌ COC(=O)PCCl + hydrogen chloride (Cl): -105.2; -101.5
- COC(=O)PC + chlorine (ClCl) ⇌ CPC(=O)OCCl + hydrogen chloride (Cl): -114.0; -111.0
- COCPCC1CO1 + water (O) ⇌ COCPCC(O)CO: -101.2; -54.1
- COCPCC1CO1 + methane (C) ⇌ methyloxirane (CC1CO1) + COCPC: 9.8; -0.3
- COCPCC1CO1 + chlorine (ClCl) ⇌ COCPCC1(Cl)CO1 + hydrogen chloride (Cl): -129.7; -126.2
- COCPCC1CO1 + chlorine (ClCl) ⇌ COCPCC1OC1Cl + hydrogen chloride (Cl): -132.5; -128.3
- COCPCCl + chlorine (ClCl) ⇌ COC(Cl)PCCl + hydrogen chloride (Cl): -135.8; -133.2
- COCPCCl + chlorine (ClCl) ⇌ ClCOCPCCl + hydrogen chloride (Cl): -134.0; -130.5
- COCPCCl + water (O) ⇌ COCPCO + hydrogen chloride (Cl): 22.3; 27.0
- COPC + chlorine (ClCl) ⇌ CPOCCl + hydrogen chloride (Cl): -134.1; -130.3
- COPC + chlorine (ClCl) ⇌ COPCCl + hydrogen chloride (Cl): -106.7; -105.3
- COPCC(=O)O ⇌ COPC + carbon dioxide (O=C=O): -30.4; -76.4
- COPCC(=O)O + methane (C) ⇌ CCPOC + formic acid (O=CO): 42.2; 32.6
- COPCC(=O)O + chlorine (ClCl) ⇌ O=C(O)CPOCCl + hydrogen chloride (Cl): -128.4; -125.1
- COPCC(=O)O + methanol (CO) ⇌ COPCC(=O)OC + water (O): -21.2; -15.9
- COPCC(=O)O + methane (C) ⇌ acetic acid (CC(=O)O) + COPC: 7.6; -4.9
- COPCC(=O)O + chlorine (ClCl) ⇌ COPC(Cl)C(=O)O + hydrogen chloride (Cl): -99.9; -97.4
- COPCC(=O)O + methylamine (CN) ⇌ CNC(=O)CPOC + water (O): -31.4; -29.6
- COPCC1CCC1 + hydrogen ([H][H]) ⇌ CCC(C)CPOC: -143.1; -113.2
- COPCC1CCC1 + chlorine (ClCl) ⇌ COPCC1(Cl)CCC1 + hydrogen chloride (Cl): -135.1; -130.2
- COPCC1CCC1 + methane (C) ⇌ methylcyclobutane (CC1CCC1) + COPC: 10.6; 1.2
- COPCC1CCC1 + hydrogen ([H][H]) ⇌ CCCCCPOC: -140.0; -112.0
- COPCC1CCC1 + chlorine (ClCl) ⇌ COPCC1CC(Cl)C1 + hydrogen chloride (Cl): -133.4; -131.3
- CP(C)CPC1CCC1 + chlorine (ClCl) ⇌ CP(C)CPC1(Cl)CCC1 + hydrogen chloride (Cl): -133.0; -126.8
- CP(C)CPC1CCC1 + hydrogen ([H][H]) ⇌ CCC(C)PCP(C)C: -142.4; -113.4
- CP(C)CPC1CCC1 + hydrogen ([H][H]) ⇌ CCCCPCP(C)C: -140.9; -110.0
- CP(C)CPC1CCC1 + chlorine (ClCl) ⇌ CP(C)C(Cl)PC1CCC1 + hydrogen chloride (Cl): -119.8; -117.2
- CP(C)PCB(O)O + chlorine (ClCl) ⇌ CP(CCl)PCB(O)O + hydrogen chloride (Cl): -109.3; -107.6
- CP(C)PCB(O)O + chlorine (ClCl) ⇌ CP(C)PC(Cl)B(O)O + hydrogen chloride (Cl): -117.7; -115.1
- CP(C)PCCC#N + methane (C) ⇌ CCC#N + CPP(C)C: 7.7; -3.2
- CP(C)PCCC#N + chlorine (ClCl) ⇌ CP(CCl)PCCC#N + hydrogen chloride (Cl): -108.5; -107.9
- CP(C)PCCC#N + water (O) ⇌ CP(C)PCCC(N)=O: -76.6; -28.3
- CP(C)PCCC#N + chlorine (ClCl) ⇌ CP(C)PC(Cl)CC#N + hydrogen chloride (Cl): -114.4; -112.6
- CP(C)PCCC#N + methane (C) ⇌ acetonitrile (CC#N) + CCPP(C)C: 9.2; 2.2
- CP(C)PCS(C)(=O)=O + chlorine (ClCl) ⇌ CP(C)PCS(=O)(=O)CCl + hydrogen chloride (Cl): -97.4; -94.2
- CP(C)PCS(C)(=O)=O + chlorine (ClCl) ⇌ CP(C)PC(Cl)S(C)(=O)=O + hydrogen chloride (Cl): -99.4; -98.1
- CPB(O)O + chlorine (ClCl) ⇌ OB(O)PCCl + hydrogen chloride (Cl): -105.5; -101.0
- CPBr + chlorine (ClCl) ⇌ ClCPBr + hydrogen chloride (Cl): -104.6; -103.5